Bond dissociation enthalpy by substituent, calculated (gas phase, 298.15 K, from a machine-learned potential, ±2 kJ/mol)

| substituent | molecule | product | bond dissociation enthalpy (kJ/mol) |
| --- | --- | --- | --- |
| tert-butyl | CC(C)(C)CC(=O)NCC(=O)O | CC(C)(C)CC([NH])=O + [CH2]C(=O)O | 385.9 |
| bromo | O=C(O)CNC(=O)CBr | [CH2]C(=O)O + [NH]C(=O)CBr | 393.2 |
| methoxy | COCC(=O)NCC(=O)O | COCC([NH])=O + [CH2]C(=O)O | 396.7 |
| fluoro | O=C(O)CNC(=O)CF | [CH2]C(=O)O + [NH]C(=O)CF | 400.7 |
| phosphonooxy | O=C(O)CNC(=O)COP(=O)(O)O | [CH2]C(=O)O + [NH]C(=O)COP(=O)(O)O | 405.0 |

| substituent | molecule | product | bond dissociation enthalpy (kJ/mol) |
| --- | --- | --- | --- |
| tert-butyl | CC(C)(C)c1ccc(C(=O)OO)cc1 | CC(C)(C)c1[c]cc(C(=O)OO)cc1 + [H] | 468.2 |
| phenyl | O=C(OO)c1ccc(-c2ccccc2)cc1 | O=C(OO)c1c[c]c(-c2ccccc2)cc1 + [H] | 473.0 |
| H | peroxycarboxybenzene, O=C(OO)c1ccccc1 | O=C(OO)c1c[c]ccc1 + [H] | 473.9 |
| mercapto | O=C(OO)c1ccc(S)cc1 | O=C(OO)c1c[c]c(S)cc1 + [H] | 474.4 |
| hydroxy | O=C(OO)c1ccc(O)cc1 | O=C(OO)c1c[c]c(O)cc1 + [H] | 476.6 |

| substituent | molecule | product | bond dissociation enthalpy (kJ/mol) |
| --- | --- | --- | --- |
| dimethylamino | CN(C)CC(N)CC#N | CN(C)CC(N)[CH]C#N + [H] | 389.9 |
| acetamido | CC(=O)NCC(N)CC#N | CC(=O)NCC(N)[CH]C#N + [H] | 391.3 |
| hydroxymethyl | N#CCC(N)CCO | N#C[CH]C(N)CCO + [H] | 392.9 |
| formyl | N#CCC(N)CC=O | N#C[CH]C(N)CC=O + [H] | 393.8 |
| carbamoyl | N#CCC(N)CC(N)=O | N#C[CH]C(N)CC(N)=O + [H] | 396.8 |